Relaxed molecules: calculated positions (Å); atoms in no particular order

{"atoms": ["H", "F", "C", "O", "S", "O", "H", "C", "H", "C", "F", "F"],
 "positions": [[-0.69, 1.99, 0.07], [1.34, -2.1, -0.87], [-1.26, 1.05, 0.05], [0.7, 0.03, -0.64], [-0.4, -1.14, 1.5], [-2.31, 1.1, 0.96], [-1.63, 0.92, -0.97], [-0.28, -0.06, 0.31], [-2.2, 0.36, 1.56], [1.75, -0.86, -0.68], [2.48, -0.81, 0.42], [2.5, -0.49, -1.7]]}

SMILES: OCC(=S)OC(F)(F)F

{"atoms": ["H", "H", "H", "N", "H", "C", "N", "C", "C", "C", "C", "H", "F", "H", "F"],
 "positions": [[-0.85, 1.48, 0.6], [0.59, 2.23, -0.1], [0.46, -1.67, -2.29], [0.36, 0.26, -0.65], [-1.68, -0.19, -0.58], [-0.56, -1.49, -1.98], [0.01, -1.12, 2.78], [-0.68, -0.39, -0.98], [0.48, -0.19, 2.26], [1.02, 0.98, 1.58], [0.2, 1.32, 0.33], [1.01, 1.82, 2.27], [-1.08, -2.63, -1.46], [2.05, 0.78, 1.29], [-1.31, -1.18, -3.07]]}

SMILES: N#CCC/N=C/C(F)F

{"atoms": ["C", "N", "C", "H", "O", "F", "H", "C", "C", "H", "C", "C", "H", "C", "C", "H", "H", "O", "H", "H", "C", "H", "C", "C", "O", "H", "C"],
 "positions": [[-0.75, 0.58, -0.17], [2.53, 0.49, -1.58], [0.91, -1.43, 2.33], [1.07, 0.89, 0.9], [2.18, -0.78, 2.16], [-4.83, 0.92, -0.47], [0.9, -2.21, 3.09], [0.75, 0.47, -0.05], [1.33, -0.95, -0.18], [0.65, -1.6, -0.72], [-1.49, 1.19, 0.85], [-2.8, 0.21, -1.4], [-3.33, -0.15, -2.27], [1.69, -1.63, 1.12], [-1.42, 0.1, -1.29], [-3.45, 1.77, 1.54], [-0.86, -0.35, -2.1], [1.25, 2.4, -1.47], [2.25, -2.55, 1.0], [0.05, -0.77, 2.31], [2.56, -0.79, -1.06], [3.22, 0.83, -2.23], [-3.5, 0.81, -0.37], [1.49, 1.28, -1.11], [3.4, -1.62, -1.3], [-0.98, 1.58, 1.72], [-2.87, 1.31, 0.76]]}

SMILES: O=C1NC(=O)[C@@H](c2ccc(F)cc2)[C@@H]1[C@@H]1CO1

{"atoms": ["O", "H", "O", "H", "H", "H", "C", "C", "C", "C", "C", "O", "H", "H", "H", "H", "H", "C", "O", "O", "H", "C"],
 "positions": [[-1.11, 0.26, -0.04], [-3.63, -0.3, 0.01], [2.44, -2.58, 1.34], [0.88, 3.58, 0.22], [-3.36, 0.94, -1.2], [3.39, -2.72, 1.26], [0.69, -1.13, 0.73], [-3.22, -0.11, -0.98], [2.16, -1.44, 0.69], [0.6, 2.62, -0.25], [0.33, 0.13, -0.04], [0.16, 2.59, -1.37], [0.67, 0.05, -1.07], [0.16, -1.98, 0.31], [1.93, 1.32, 0.75], [0.4, 1.56, 1.58], [-3.73, -0.72, -1.72], [-1.76, -0.43, -0.99], [3.01, -0.78, 0.14], [-1.21, -1.21, -1.74], [0.38, -1.05, 1.78], [0.85, 1.4, 0.59]]}

SMILES: CC(=O)O[C@@H](CC=O)CC(=O)O

{"atoms": ["C", "C", "H", "C", "N", "C", "H", "H", "C", "H", "H", "H", "O", "C", "C", "H", "H", "H"],
 "positions": [[1.9, 0.38, -0.1], [-0.41, -0.19, 0.7], [3.42, -0.1, -1.48], [-2.91, 0.1, 0.6], [-0.62, -1.2, -0.31], [-1.72, 0.4, 1.12], [1.89, 0.66, -2.19], [0.1, 1.35, -0.71], [2.43, 0.31, -1.32], [-1.65, 1.15, 1.91], [-3.0, -0.64, -0.18], [2.47, 0.02, 0.75], [0.64, -2.78, -1.55], [0.53, 0.91, 0.19], [0.09, -1.97, -0.91], [-3.81, 0.58, 0.96], [0.58, 1.69, 0.95], [0.05, -0.66, 1.57]]}

SMILES: C=CC[C@@H](C=C)N=C=O

{"atoms": ["O", "C", "H", "O", "H", "H", "C", "O", "Cl"],
 "positions": [[-0.49, -0.82, -0.18], [-0.92, 0.33, 0.44], [0.8, -0.35, -1.71], [1.21, 0.62, 0.07], [-1.92, 0.62, 0.12], [1.51, -1.32, -0.36], [0.83, -0.53, -0.64], [-0.05, 1.34, 0.06], [-0.97, 0.11, 2.21]]}

SMILES: Cl[C@@H]1OCOO1

{"atoms": ["H", "C", "H", "C", "H", "C", "H", "O", "O", "C", "O", "H", "H", "Si", "C"],
 "positions": [[-0.39, 1.56, 3.37], [0.21, -1.16, -2.23], [0.28, -0.76, 3.37], [-0.1, 0.46, 0.95], [0.91, 1.67, -1.94], [0.21, -0.21, -1.11], [-1.99, -0.18, 2.83], [-0.2, -0.62, 0.11], [-0.2, -2.39, -1.87], [0.36, 1.54, 0.24], [0.56, -0.87, -3.34], [-0.16, -2.92, -2.67], [0.53, 2.53, 0.64], [-0.58, 0.25, 2.73], [0.56, 1.11, -1.1]]}

SMILES: O=C(O)c1ccc([SiH3])o1

{"atoms": ["O", "O", "H", "H", "B", "C", "C", "O", "H", "N", "Cl", "H", "H"],
 "positions": [[0.99, -0.95, 1.69], [0.02, -2.24, -0.46], [-1.12, 1.03, -2.05], [1.55, 1.38, 2.07], [0.66, 0.11, 0.92], [-0.74, 1.23, -1.05], [-0.19, -0.01, -0.42], [1.05, 1.36, 1.25], [-0.31, -2.93, -1.03], [-0.49, -1.08, -1.07], [-2.11, 1.84, -0.07], [0.7, -1.77, 1.3], [0.0, 2.03, -1.07]]}

SMILES: O/N=C(/CCl)B(O)O